Relaxed molecules, calculated positions (Å). Atoms in the order of the SMILES, hydrogens last

atom x y z
S1 1.769 -0.430 -3.747
C2 1.742 0.300 -2.157
C3 1.069 -0.158 -1.098
O4 1.292 0.476 0.116
C5 0.193 1.010 0.744
C6 0.320 1.255 2.107
C7 -0.741 1.817 2.802
C8 -1.930 2.128 2.146
C9 -2.040 1.885 0.783
C10 -0.980 1.330 0.071
C11 0.174 -1.341 -1.105
C12 -0.018 -2.134 0.152
C13 0.781 -2.723 -0.969
H14 1.146 -1.563 -3.407
H15 2.354 1.186 -2.063
H16 1.249 1.003 2.600
H17 -0.641 2.007 3.861
H18 -2.756 2.558 2.692
H19 -2.954 2.131 0.261
H20 -1.060 1.159 -0.993
H21 -0.680 -1.268 -1.765
H22 0.519 -1.797 1.026
H23 -1.003 -2.532 0.342
H24 1.854 -2.771 -0.849
H25 0.342 -3.523 -1.547

Bonds of each atom but hydrogen, with their lengths:
S1: C2 1.750, H14 1.337
C2: S1 1.750, C3 1.336, H15 1.081
C3: C2 1.336, O4 1.388, C11 1.483
O4: C3 1.388, C5 1.374
C5: O4 1.374, C6 1.391, C10 1.390
C6: C5 1.391, C7 1.387, H16 1.081
C7: C6 1.387, C8 1.393, H17 1.081
C8: C7 1.393, C9 1.389, H18 1.079
C9: C8 1.389, C10 1.392, H19 1.081
C10: C5 1.390, C9 1.392, H20 1.081
C11: C3 1.483, C12 1.499, C13 1.516, H21 1.082
C12: C11 1.499, C13 1.497, H22 1.080, H23 1.079
C13: C11 1.516, C12 1.497, H24 1.081, H25 1.080

Double bond: C2=C3
Aromatic bonds: C5:C6, C5:C10, C6:C7, C7:C8, C8:C9, C9:C10

C2=C3 E: S1 and O4 on opposite sides

SMILES: S/C=C(/Oc1ccccc1)C1CC1

atom x y z
C1 3.036 -0.948 -0.388
C2 1.943 -1.534 0.100
O3 0.703 -0.997 0.253
C4 0.562 0.345 -0.161
C5 0.663 0.435 -1.679
O6 0.994 1.434 -2.262
C7 -0.795 0.851 0.226
C8 -1.754 0.104 0.770
C9 -3.107 0.626 1.134
H10 3.073 0.071 -0.738
H11 3.941 -1.530 -0.434
H12 1.945 -2.560 0.439
H13 1.343 0.973 0.279
H14 0.352 -0.485 -2.206
H15 -0.965 1.897 0.002
H16 -1.547 -0.939 0.975
H17 -3.887 0.064 0.619
H18 -3.210 1.676 0.872
H19 -3.288 0.516 2.203

Bonds of each atom but hydrogen, with their lengths:
C1: C2 1.333, H10 1.078, H11 1.077
C2: C1 1.333, O3 1.360, H12 1.081
O3: C2 1.360, C4 1.411
C4: O3 1.411, C5 1.524, C7 1.499, H13 1.095
C5: C4 1.524, O6 1.203, H14 1.105
O6: C5 1.203
C7: C4 1.499, C8 1.332, H15 1.083
C8: C7 1.332, C9 1.495, H16 1.083
C9: C8 1.495, H17 1.091, H18 1.087, H19 1.090

Double bonds: C1=C2, C5=O6, C7=C8

C4 [C@@H]: H13, C5, C7 clockwise seen from O3
C7=C8 E: C4 and C9 on opposite sides

SMILES: C=CO[C@@H](C=O)/C=C/C

atom x y z
C1 2.311 0.473 -1.525
N2 1.257 0.644 -0.551
C3 0.591 -0.387 -0.024
O4 0.808 -1.569 -0.280
C5 -0.507 0.010 0.969
N6 -0.549 1.437 1.229
C7 -1.882 -0.461 0.459
N8 -1.938 -1.754 0.088
O9 -2.834 0.300 0.454
H10 3.144 1.131 -1.291
H11 1.956 0.689 -2.532
H12 2.642 -0.560 -1.485
H13 0.942 1.552 -0.243
H14 -0.300 -0.576 1.867
H15 -1.512 1.739 1.111
H16 -0.277 1.639 2.179
H17 -2.786 -2.074 -0.344
H18 -1.064 -2.233 -0.081

Bonds of each atom but hydrogen, with their lengths:
C1: N2 1.445, H10 1.087, H11 1.089, H12 1.085
N2: C1 1.445, C3 1.336, H13 1.009
C3: N2 1.336, O4 1.229, C5 1.533
O4: C3 1.229
C5: C3 1.533, N6 1.451, C7 1.540, H14 1.092
N6: C5 1.451, H15 1.016, H16 1.009
C7: C5 1.540, N8 1.346, O9 1.219
N8: C7 1.346, H17 1.004, H18 1.011
O9: C7 1.219

Double bonds: C3=O4, C7=O9

C5 [C@@H]: H14, N6, C7 clockwise seen from C3

SMILES: CNC(=O)[C@@H](N)C(N)=O

atom x y z
C1 1.755 1.044 2.510
C2 1.797 0.596 1.076
O3 2.314 -0.431 0.719
C4 1.135 1.557 0.091
S5 0.699 0.791 -1.469
C6 -0.502 -0.317 -0.850
O7 -0.838 -0.337 0.321
C8 -1.062 -1.266 -1.879
C9 -2.547 -1.588 -1.746
O10 -3.214 -1.849 -2.706
O11 -3.043 -1.613 -0.506
H12 0.734 0.925 2.875
H13 2.429 0.438 3.106
H14 2.014 2.100 2.597
H15 0.250 2.007 0.537
H16 1.840 2.357 -0.144
H17 -0.878 -0.917 -2.892
H18 -0.520 -2.207 -1.752
H19 -2.362 -1.290 0.113

Bonds of each atom but hydrogen, with their lengths:
C1: C2 1.503, H12 1.091, H13 1.085, H14 1.091
C2: C1 1.503, O3 1.204, C4 1.527
O3: C2 1.204
C4: C2 1.527, S5 1.792, H15 1.088, H16 1.092
S5: C4 1.792, C6 1.747
C6: S5 1.747, O7 1.218, C8 1.508
O7: C6 1.218
C8: C6 1.508, C9 1.525, H17 1.087, H18 1.093
C9: C8 1.525, O10 1.198, O11 1.336
O10: C9 1.198
O11: C9 1.336, H19 0.975

Double bonds: C2=O3, C6=O7, C9=O10

SMILES: CC(=O)CSC(=O)CC(=O)O

atom x y z
C1 -3.881 3.295 0.036
S2 -5.459 2.452 -0.096
C3 -4.971 0.793 -0.190
C4 -3.724 0.284 -0.166
C5 -3.487 -1.139 -0.250
C6 -2.283 -1.755 -0.231
C7 -1.000 -1.102 -0.126
C8 0.163 -1.783 -0.113
C9 1.504 -1.211 -0.011
C10 2.606 -2.068 -0.048
C11 3.905 -1.582 0.051
C12 4.116 -0.219 0.189
C13 5.498 0.346 0.295
F14 6.435 -0.604 0.338
F15 5.789 1.141 -0.746
F16 5.642 1.098 1.397
C17 3.029 0.656 0.226
C18 1.742 0.166 0.126
H19 -3.273 3.117 -0.848
H20 -4.108 4.355 0.109
H21 -3.349 2.979 0.930
H22 -5.822 0.128 -0.277
H23 -2.874 0.946 -0.077
H24 -4.371 -1.762 -0.336
H25 -2.264 -2.837 -0.299
H26 -0.986 -0.022 -0.060
H27 0.122 -2.864 -0.186
H28 2.442 -3.132 -0.153
H29 4.744 -2.259 0.022
H30 3.199 1.718 0.335
H31 0.913 0.858 0.162

Bonds of each atom but hydrogen, with their lengths:
C1: S2 1.794, H19 1.088, H20 1.086, H21 1.087
S2: C1 1.794, C3 1.732
C3: S2 1.732, C4 1.347, H22 1.084
C4: C3 1.347, C5 1.445, H23 1.081
C5: C4 1.445, C6 1.353, H24 1.085
C6: C5 1.353, C7 1.443, H25 1.084
C7: C6 1.443, C8 1.348, H26 1.082
C8: C7 1.348, C9 1.461, H27 1.084
C9: C8 1.461, C10 1.397, C18 1.404
C10: C9 1.397, C11 1.390, H28 1.082
C11: C10 1.390, C12 1.386, H29 1.078
C12: C11 1.386, C13 1.497, C17 1.396
C13: C12 1.497, F14 1.335, F15 1.342, F16 1.342
F14: C13 1.335
F15: C13 1.342
F16: C13 1.342
C17: C12 1.396, C18 1.381, H30 1.081
C18: C9 1.404, C17 1.381, H31 1.080

Double bonds: C3=C4, C5=C6, C7=C8
Aromatic bonds: C9:C10, C9:C18, C10:C11, C11:C12, C12:C17, C17:C18

C3=C4 E: S2 and C5 on opposite sides
C5=C6 Z: C4 and C7 on the same side
C7=C8 E: C6 and C9 on opposite sides

SMILES: CS/C=C/C=C\C=C\c1ccc(C(F)(F)F)cc1

atom x y z
C1 -2.491 1.035 -0.605
S2 -1.994 0.895 1.111
O3 -2.739 -0.241 1.674
N4 -0.398 0.428 0.713
C5 -0.037 -0.708 1.189
C6 1.292 -1.270 0.969
C7 2.105 -0.976 -0.059
C8 1.790 -0.008 -1.169
O9 1.879 1.342 -0.757
H10 -1.849 1.755 -1.106
H11 -3.524 1.372 -0.604
H12 -2.410 0.048 -1.056
H13 -0.742 -1.290 1.786
H14 1.605 -2.012 1.691
H15 3.064 -1.479 -0.095
H16 2.509 -0.130 -1.975
H17 0.794 -0.226 -1.566
H18 1.144 1.464 -0.142

Bonds of each atom but hydrogen, with their lengths:
C1: S2 1.792, H10 1.087, H11 1.087, H12 1.088
S2: C1 1.792, O3 1.471, N4 1.710
O3: S2 1.471
N4: S2 1.710, C5 1.284
C5: N4 1.284, C6 1.460, H13 1.092
C6: C5 1.460, C7 1.343, H14 1.082
C7: C6 1.343, C8 1.506, H15 1.084
C8: C7 1.506, O9 1.414, H16 1.087, H17 1.094
O9: C8 1.414, H18 0.966

Double bonds: S2=O3, N4=C5, C6=C7

N4=C5 E: S2 and C6 on opposite sides
C6=C7 Z: C5 and C8 on the same side

SMILES: C[S@@](=O)/N=C/C=C\CO